## Electron affinities of radicals, computed (gas phase, 298.15 K, from a machine-learned potential, ±0.02 eV)

| radical | anion | electron affinity (eV) |
| --- | --- | --- |
| [O]Cc1ccc(F)s1 | [O-]Cc1ccc(F)s1 | 2.461 |